Geometry, calculated (gas phase, Å, at the energy minimum):

29
C10H17NO
C 1.8975 -0.3464 -0.4820
H -1.1623 -3.4639 2.3163
H 0.5521 1.7448 -1.4008
H -1.7492 0.7988 -4.2290
C -1.2850 1.3927 -3.4432
H -0.2955 -3.2168 0.7911
H 1.7402 -1.5780 1.8083
H -0.4591 -0.2931 -2.4047
C -0.4278 1.3909 -1.0660
C -1.0798 0.5766 -2.1755
H -2.0402 0.1910 -1.8231
C 0.3942 1.4372 1.3614
C 0.6187 -0.6289 0.1712
H -0.3325 1.7636 -3.8214
H -1.2427 0.2817 0.5807
C 0.9297 0.3952 2.3613
C -0.2650 0.6320 0.2392
H -1.9249 2.2542 -3.2510
H 0.6152 -3.5163 2.2860
H -1.0305 2.2830 -0.8738
H -0.3023 2.1377 1.8179
H 1.2167 2.0197 0.9420
C -0.2722 -3.0326 1.8686
H 0.3286 0.3425 3.2663
N 2.9166 -0.1020 -0.9727
C 0.8437 -0.9686 1.6628
O -0.2816 -1.6545 2.1742
H 1.9549 0.6126 2.6533
H 0.1425 -1.4531 -0.3577
SMILES: CCC[C@@H]1CC[C@@H](OC)[C@@H]1C#N

29
C10H17NO
C -0.1701 0.0306 1.1555
H -1.1699 1.1479 -0.3897
H 0.6757 2.7794 0.3996
C -1.4023 -0.0108 1.9334
C 1.7881 -0.1918 3.4389
C -1.6291 -1.7349 -3.3730
H -0.8846 -2.5311 -3.3431
H 2.3235 2.1537 0.5104
C -0.8640 -0.8364 -1.1411
H 0.3019 -0.9534 1.2147
H -2.5502 -2.1261 -2.9408
C 0.8728 1.0653 1.6820
C -1.1442 -0.5156 -2.6029
H 2.7196 -0.6577 3.7442
H 0.4393 1.6938 2.4659
H 1.4906 0.5528 4.1828
H 1.0089 -0.9571 3.3833
H -0.0958 -1.6148 -1.0797
H -0.2393 -0.1231 -3.0713
C 0.9357 0.9720 -0.7380
H -1.8224 -1.4973 -4.4177
H -1.8928 0.2788 -2.6571
H -1.7687 -1.2526 -0.6875
C -0.4062 0.3653 -0.3328
H 1.6804 0.1778 -0.8377
H 0.8883 1.5122 -1.6814
N -2.3817 -0.0140 2.5502
O 2.0204 0.4174 2.1856
C 1.2759 1.8698 0.4473
SMILES: CCC[C@@H]1CC[C@H](OC)[C@H]1C#N

22
C9H7ClF3NO
F -2.6050 3.1484 -1.7546
H 1.7436 2.9539 0.3049
F -3.1951 1.0759 -1.7922
C 1.1292 -3.4602 1.6742
H -0.1967 3.5534 -1.1139
C 1.0106 2.2033 0.0476
C 1.2985 -1.9820 1.3545
N 0.3065 -1.3956 0.6423
C 0.2302 -0.0635 0.2023
H 1.1784 -3.5745 2.7520
H 2.0187 0.6485 1.1448
O 2.3090 -1.4383 1.7548
C -1.0099 1.5666 -1.0609
C -0.8651 0.2704 -0.5949
C -2.1599 1.9053 -1.9623
Cl -0.3806 -4.2229 1.1154
H -0.4588 -1.9980 0.3843
H -1.6033 -0.4792 -0.8453
F -1.8098 1.8297 -3.2544
H 1.9570 -3.9952 1.2202
C 1.1758 0.9083 0.5282
C -0.0731 2.5456 -0.7473
SMILES: O=C(CCl)Nc1cccc(C(F)(F)F)c1

25
C12H10O3
C -2.5036 -0.9100 0.2902
H -1.6597 -2.7457 1.0142
O 0.2323 -0.0120 0.5864
C 3.1267 2.1060 0.0552
C 3.9635 1.2811 -0.6923
C -4.0385 0.6276 -0.2021
C 1.4820 0.3624 0.1454
H 4.1816 -0.6455 -1.6087
C -2.6479 0.3075 -0.2932
C 2.2986 -0.4711 -0.6098
H 0.7415 -1.9186 1.1993
C 3.5447 -0.0012 -1.0197
H 1.2248 2.2723 1.0640
C -0.0002 -1.3661 0.6312
C 1.8862 1.6511 0.4775
O -3.7091 -1.3689 0.7371
H -5.6378 -0.6286 0.7238
O -0.4248 -1.9931 -0.5592
H -4.5307 1.5142 -0.5589
H 1.9650 -1.4572 -0.8977
H -1.8601 0.8918 -0.7311
C -1.3801 -1.8233 0.5199
C -4.6270 -0.4164 0.4307
H 4.9296 1.6377 -1.0178
H 3.4431 3.1061 0.3156
SMILES: c1ccc(O[C@@H]2O[C@@H]2c2ccco2)cc1

25
C12H10O3
H 4.6058 -2.7531 1.7412
C -2.1351 3.1694 -2.3744
H -4.4041 1.7411 -0.5018
H -4.2537 3.6329 -2.4888
C 3.6192 -2.4165 1.4590
O -0.1999 -1.2045 0.3752
H 1.8254 0.4419 1.0761
C 1.3631 -2.9119 0.7644
C 2.6301 -3.3404 1.1308
C 3.3257 -1.0602 1.4247
O -0.5902 1.0697 0.9588
C -1.7030 0.6673 0.1160
H -1.5912 3.7677 -3.0808
H 0.5834 -3.6117 0.5007
C 1.0843 -1.5496 0.7315
C -3.5258 2.0875 -1.0169
C -2.2543 1.6643 -0.7996
H 4.0836 -0.3358 1.6873
H 2.8469 -4.3988 1.1561
C -3.4471 3.0731 -2.0514
H -2.4398 0.0636 0.6298
O -1.3898 2.3151 -1.6243
C 2.0552 -0.6134 1.0673
C -0.3753 0.0963 -0.0398
H 0.2867 0.4059 -0.8412
SMILES: c1ccc(O[C@@H]2O[C@H]2c2ccco2)cc1